Bond dissociation enthalpies, computed (gas phase, 298.15 K, some bonds left out, ±1.9 kJ/mol)

**COCC[N+](=O)[O-]**

bond: radicals formed | bond dissociation enthalpy (kJ/mol)
C-O: [CH3] + [O]CC[N+](=O)[O-] | 357.3
C-O: C[O] + [CH2]C[N+](=O)[O-] | 361.5
C-C: [CH2]OC + [CH2][N+](=O)[O-] | 364.4
C-H: [CH2]OCC[N+](=O)[O-] + [H] | 407.2
C-H: CO[CH]C[N+](=O)[O-] + [H] | 392.6
C-H: COC[CH][N+](=O)[O-] + [H] | 419.9
C-N: [CH2]COC + O=[N+][O-] | 258.9

**COCC[SiH3]**

C-O: [CH3] + [O]CC[SiH3] | 356.1
C-O: C[O] + [CH2]C[SiH3] | 351.4
C-C: [CH2]OC + [CH2][SiH3] | 352.1
C-Si: [CH2]COC + [SiH3] | 363.1
C-H: [CH2]OCC[SiH3] + [H] | 403.3
C-H: CO[CH]C[SiH3] + [H] | 393.4
C-H: COC[CH][SiH3] + [H] | 407.5
Si-H: COCC[SiH2] + [H] | 387.7

**COOCCC(=O)OC**

C-O: [CH3] + COC(=O)CCO[O] | 283.3
O-O: C[O] + COC(=O)CC[O] | 164.7
C-O: CO[O] + [CH2]CC(=O)OC | 289.9
C-C: [CH2]COOC + CO[C]=O | 398.4
C-O: COOCC[C]=O + C[O] | 422.3
C-O: COOCCC([O])=O + [CH3] | 368.4
C-H: COOC[CH]C(=O)OC + [H] | 402.7
C-H: [CH2]OC(=O)CCOOC + [H] | 416.1

**COOCCC(C)(C)C**

C-O: [CH3] + CC(C)(C)CCO[O] | 276.4
O-O: C[O] + CC(C)(C)CC[O] | 159.0
C-O: CO[O] + [CH2]CC(C)(C)C | 283.3
C-C: [CH2]COOC + C[C](C)C | 361.7
C-C: COOCC[C](C)C + [CH3] | 359.7
C-H: COOC[CH]C(C)(C)C + [H] | 414.9
C-H: [CH2]C(C)(C)CCOOC + [H] | 425.9

**COP(=O)(CCN)OC**

C-O: [CH3] + COP([O])(=O)CCN | 381.0
O-P: C[O] + CO[P](=O)CCN | 459.3
C-P: CO[P](=O)OC + [CH2]CN | 390.9
C-C: [CH2]P(=O)(OC)OC + [CH2]N | 352.1
C-N: [CH2]CP(=O)(OC)OC + [NH2] | 361.8
C-H: [CH2]OP(=O)(CCN)OC + [H] | 417.5
C-H: COP(=O)([CH]CN)OC + [H] | 417.8
C-H: COP(=O)(C[CH]N)OC + [H] | 379.2
N-H: COP(=O)(CC[NH])OC + [H] | 424.1

**CP(C)CCC(F)F**

C-P: [CH3] + C[P]CCC(F)F | 311.2
C-P: C[P]C + [CH2]CC(F)F | 303.8
C-C: [CH2]P(C)C + [CH2]C(F)F | 362.0
C-C: [CH2]CP(C)C + F[CH]F | 394.5
C-F: CP(C)CC[CH]F + [F] | 508.7
C-H: [CH2]P(C)CCC(F)F + [H] | 407.8
C-H: CP(C)[CH]CC(F)F + [H] | 398.8
C-H: CP(C)C[CH]C(F)F + [H] | 415.7
C-H: CP(C)CC[C](F)F + [H] | 423.1

**CP(C)CCCCO**

C-P: [CH3] + C[P]CCCCO | 309.8
C-P: C[P]C + [CH2]CCCO | 303.2
C-C: [CH2]P(C)C + [CH2]CCO | 349.8
C-C: [CH2]CP(C)C + [CH2]CO | 365.7
C-C: [CH2]CCP(C)C + [CH2]O | 360.2
C-O: [CH2]CCCP(C)C + [OH] | 392.5
C-H: [CH2]P(C)CCCCO + [H] | 407.7
C-H: CP(C)[CH]CCCO + [H] | 399.3
C-H: CP(C)C[CH]CCO + [H] | 403.2
C-H: CP(C)CC[CH]CO + [H] | 411.5
C-H: CP(C)CCC[CH]O + [H] | 389.6
O-H: CP(C)CCCC[O] + [H] | 436.6

**CP(C)CCCCl**

C-P: [CH3] + C[P]CCCCl | 310.1
C-P: C[P]C + [CH2]CCCl | 305.3
C-C: [CH2]P(C)C + [CH2]CCl | 351.1
C-C: [CH2]CP(C)C + [CH2]Cl | 364.8
C-Cl: [CH2]CCP(C)C + [Cl] | 356.6
C-H: [CH2]P(C)CCCCl + [H] | 408.1
C-H: CP(C)[CH]CCCl + [H] | 398.4
C-H: CP(C)C[CH]CCl + [H] | 403.8
C-H: CP(C)CC[CH]Cl + [H] | 408.6